Computed positions (Å), relaxed molecules. Atoms in the order of the SMILES, hydrogens last

10
C2H3N3O2
C 0.56 0.23 -1.13
C 0.06 -0.06 0.24
N 0.84 -0.39 1.23
N 1.53 -0.67 2.09
N -1.31 -0.02 0.58
O -1.64 -0.27 1.74
O -2.08 0.28 -0.32
H 0.13 -0.47 -1.85
H 0.28 1.24 -1.43
H 1.64 0.13 -1.15

Bonds of each atom but hydrogen, with their lengths:
C1: C2 1.49, H8 1.09, H9 1.09, H10 1.08
C2: C1 1.49, N3 1.30, N5 1.41
N3: C2 1.30, N4 1.14
N4: N3 1.14
N5: C2 1.41, O6 1.23, O7 1.22
O6: N5 1.23
O7: N5 1.22

Double bonds: C2=N3, N3=N4, N5=O6

SMILES: CC(=[N+]=[N-])[N+](=O)[O-]

25
C10H13OP
C 3.08 -0.16 -1.55
P 2.68 -0.91 0.08
C 2.34 -2.63 -0.48
C 0.98 -0.29 0.32
C 0.66 0.29 1.55
C -0.62 0.76 1.81
C -1.61 0.68 0.83
C -2.97 1.22 1.10
C -3.60 2.17 0.18
O -4.02 0.80 0.23
C -1.31 0.09 -0.40
C -0.03 -0.39 -0.64
H 3.17 0.92 -1.44
H 4.04 -0.55 -1.89
H 2.33 -0.38 -2.31
H 3.28 -3.09 -0.78
H 1.93 -3.20 0.35
H 1.64 -2.67 -1.31
H 1.42 0.37 2.31
H -0.85 1.21 2.77
H -3.25 1.27 2.15
H -3.06 2.45 -0.72
H -4.32 2.88 0.56
H -2.09 0.00 -1.14
H 0.18 -0.85 -1.60

Bonds of each atom but hydrogen, with their lengths:
C1: P2 1.84, H13 1.09, H14 1.09, H15 1.09
P2: C1 1.84, C3 1.84, C4 1.83
C3: P2 1.84, H16 1.09, H17 1.09, H18 1.09
C4: P2 1.83, C5 1.40, C12 1.40
C5: C4 1.40, C6 1.39, H19 1.08
C6: C5 1.39, C7 1.40, H20 1.08
C7: C6 1.40, C8 1.49, C11 1.40
C8: C7 1.49, C9 1.46, O10 1.43, H21 1.09
C9: C8 1.46, O10 1.43, H22 1.09, H23 1.08
O10: C8 1.43, C9 1.43
C11: C7 1.40, C12 1.39, H24 1.08
C12: C4 1.40, C11 1.39, H25 1.09

Aromatic bonds: C4:C5, C4:C12, C5:C6, C6:C7, C7:C11, C11:C12

SMILES: CP(C)c1ccc([C@H]2CO2)cc1

19
C9H7FN2
N 2.69 -4.01 -1.11
C 2.12 -3.04 -0.82
C 1.42 -1.85 -0.46
C 1.44 -0.74 -1.32
C 0.76 0.41 -0.97
C 0.05 0.48 0.23
N -0.58 1.68 0.60
C -1.95 1.67 1.12
C -1.62 2.21 -0.21
F -1.59 3.54 -0.42
C 0.04 -0.62 1.09
C 0.72 -1.78 0.74
H 1.98 -0.80 -2.25
H 0.78 1.28 -1.63
H -2.47 0.72 1.16
H -2.12 2.36 1.93
H -1.91 1.67 -1.11
H -0.49 -0.56 2.02
H 0.72 -2.63 1.41

Bonds of each atom but hydrogen, with their lengths:
N1: C2 1.16
C2: N1 1.16, C3 1.43
C3: C2 1.43, C4 1.40, C12 1.39
C4: C3 1.40, C5 1.38, H13 1.08
C5: C4 1.38, C6 1.40, H14 1.09
C6: C5 1.40, N7 1.40, C11 1.40
N7: C6 1.40, C8 1.47, C9 1.42
C8: N7 1.47, C9 1.47, H15 1.08, H16 1.08
C9: N7 1.42, C8 1.47, F10 1.35, H17 1.09
F10: C9 1.35
C11: C6 1.40, C12 1.39, H18 1.07
C12: C3 1.39, C11 1.39, H19 1.08

Triple bond: N1#C2
Aromatic bonds: C3:C4, C3:C12, C4:C5, C5:C6, C6:C11, C11:C12

SMILES: N#Cc1ccc(N2C[C@H]2F)cc1

13
C3H8N2
N 0.77 -0.16 2.42
C 0.65 -0.36 1.04
C -0.42 -0.06 0.30
C -0.52 -0.40 -1.15
N -0.75 0.82 -1.94
H 0.11 0.48 2.80
H 1.71 0.06 2.72
H 1.50 -0.86 0.59
H -1.27 0.45 0.75
H 0.39 -0.94 -1.45
H -1.36 -1.06 -1.33
H -0.84 0.59 -2.92
H 0.04 1.44 -1.85

Bonds of each atom but hydrogen, with their lengths:
N1: C2 1.40, H6 0.99, H7 1.01
C2: N1 1.40, C3 1.34, H8 1.08
C3: C2 1.34, C4 1.49, H9 1.09
C4: C3 1.49, N5 1.47, H10 1.10, H11 1.08
N5: C4 1.47, H12 1.01, H13 1.01

Double bond: C2=C3

C2=C3 E: N1 and C4 on opposite sides

SMILES: N/C=C/CN